Computed positions (Å), relaxed molecules. Atoms in the order of the SMILES, hydrogens last

atom  x (Å)   y (Å)   z (Å)
C1    -4.750  -0.115  -2.630
S2    -2.955  -0.174  -2.574
O3    -2.584  -1.589  -2.830
C4    -2.836  0.094   -0.807
C5    -2.784  -1.103  0.087
C6    -1.555  -0.243  -0.080
C7    -0.377  -0.773  -0.792
C8    0.866   -0.351  -0.565
O9    1.124   0.688   0.294
C10   2.321   0.662   0.964
C11   2.982   -0.521  1.275
C12   4.182   -0.461  1.979
C13   4.711   0.760   2.377
C14   4.029   1.935   2.069
C15   2.836   1.890   1.361
H16   -5.039  -0.328  -3.656
H17   -5.091  0.878   -2.343
H18   -5.140  -0.878  -1.958
H19   -3.368  0.983   -0.489
H20   -3.321  -1.068  1.023
H21   -2.762  -2.056  -0.422
H22   -1.322  0.431   0.732
H23   -0.525  -1.532  -1.546
H24   1.729   -0.755  -1.078
H25   2.559   -1.473  0.991
H26   4.699   -1.379  2.221
H27   5.642   0.797   2.924
H28   4.430   2.890   2.375
H29   2.298   2.791   1.105

SMILES: C[S@](=O)[C@H]1C[C@H]1/C=C\Oc1ccccc1


atom  x (Å)   y (Å)   z (Å)
C1    0.399   3.773   -3.504
O2    1.123   3.587   -2.303
C3    1.354   2.304   -1.918
C4    0.915   1.181   -2.613
C5    1.213   -0.089  -2.121
C6    1.947   -0.258  -0.955
C7    2.218   -1.639  -0.411
C8    1.017   -2.107  0.388
O9    0.022   -2.567  -0.120
S10   1.193   -1.853  2.130
C11   -0.465  -2.317  2.665
C12   -1.493  -1.255  2.329
C13   -2.869  -1.596  2.860
C14   -3.995  -0.705  2.404
O15   -3.051  -2.535  3.604
C16   2.377   0.880   -0.269
C17   2.089   2.147   -0.742
H18   -0.602  3.342   -3.434
H19   0.924   3.334   -4.354
H20   0.321   4.847   -3.642
H21   0.347   1.274   -3.525
H22   0.860   -0.959  -2.660
H23   2.364   -2.352  -1.220
H24   3.105   -1.633  0.221
H25   -0.403  -2.479  3.739
H26   -0.716  -3.264  2.192
H27   -1.556  -1.110  1.249
H28   -1.204  -0.289  2.751
H29   -3.712  0.344   2.483
H30   -4.200  -0.907  1.352
H31   -4.885  -0.903  2.991
H32   2.944   0.770   0.647
H33   2.424   3.032   -0.218

SMILES: COc1ccc(CC(=O)SCCC(C)=O)cc1


atom  x (Å)   y (Å)   z (Å)
C1    1.691   1.174   -2.461
C2    0.870   1.531   -1.475
C3    0.324   0.549   -0.482
O4    0.832   -0.740  -0.721
C5    0.421   -1.716  0.141
C6    -0.482  -1.583  1.124
N7    -0.961  -2.626  1.932
C8    -0.323  -3.907  1.736
C9    -1.039  -2.258  3.335
C10   0.389   2.918   -1.248
C11   -0.947  3.336   -1.815
C12   0.327   3.921   -2.357
H13   1.992   0.146   -2.586
H14   2.076   1.910   -3.154
H15   -0.772  0.544   -0.542
H16   0.588   0.871   0.535
H17   0.902   -2.653  -0.093
H18   -0.941  -0.628  1.335
H19   -0.793  -4.637  2.391
H20   0.754   -3.880  1.958
H21   -0.455  -4.233  0.706
H22   -1.587  -3.025  3.878
H23   -0.047  -2.142  3.793
H24   -1.575  -1.316  3.433
H25   0.609   3.315   -0.264
H26   -1.459  2.614   -2.434
H27   -1.585  3.963   -1.211
H28   0.556   4.948   -2.117
H29   0.634   3.603   -3.341

SMILES: C=C(CO/C=C/N(C)C)C1CC1


atom  x (Å)   y (Å)   z (Å)
C1    -2.446  0.231   3.644
C2    -1.278  0.155   2.985
C3    0.034   0.113   3.710
C4    -1.276  0.113   1.530
C5    -0.173  0.036   0.757
C6    -0.229  -0.004  -0.681
C7    0.860   -0.085  -1.477
C8    0.778   -0.124  -2.914
C9    1.839   -0.210  -3.740
C10   1.649   -0.246  -5.187
O11   2.552   -0.326  -5.994
H12   -3.386  0.262   3.111
H13   -2.481  0.263   4.723
H14   0.666   0.954   3.424
H15   -0.121  0.151   4.786
H16   0.581   -0.801  3.474
H17   -2.247  0.149   1.046
H18   0.809   -0.002  1.214
H19   -1.212  0.034   -1.141
H20   1.847   -0.123  -1.029
H21   -0.216  -0.083  -3.351
H22   2.854   -0.257  -3.367
H23   0.596   -0.196  -5.522

SMILES: C=C(C)/C=C/C=C/C=C/C=O


atom  x (Å)   y (Å)   z (Å)
S1    1.544   0.157   -3.620
C2    -0.204  -0.012  -3.147
C3    -0.597  0.952   -2.068
C4    -1.004  0.564   -0.888
C5    -1.389  0.144   0.296
C6    -0.480  -0.096  1.401
C7    0.856   0.085   1.591
C8    1.136   -0.360  2.919
C9    -0.047  -0.775  3.435
O10   -1.045  -0.621  2.526
H11   2.043   -0.117  -2.411
H12   -0.411  -1.035  -2.847
H13   -0.753  0.196   -4.065
H14   -0.507  2.010   -2.290
H15   -2.439  -0.039  0.489
H16   1.545   0.493   0.872
H17   2.087   -0.367  3.421
H18   -0.336  -1.183  4.385

SMILES: SCC=C=Cc1ccco1


atom  x (Å)   y (Å)   z (Å)
Cl1   -1.738  -4.180  0.259
C2    -1.234  -2.646  -0.302
C3    -0.132  -2.209  -0.919
C4    -0.660  -0.785  -1.006
C5    0.119   0.283   -0.297
C6    0.700   0.037   0.948
C7    1.403   1.029   1.618
C8    1.531   2.283   1.033
Cl9   2.414   3.522   1.859
C10   0.966   2.554   -0.204
C11   0.263   1.549   -0.860
C12   -1.943  -1.320  -0.263
H13   0.787   -2.671  -1.243
H14   -0.886  -0.470  -2.026
H15   0.607   -0.943  1.398
H16   1.853   0.839   2.581
H17   1.079   3.534   -0.645
H18   -0.177  1.755   -1.827
H19   -2.085  -0.896  0.729
H20   -2.868  -1.263  -0.834

SMILES: ClC1=C[C@H](c2ccc(Cl)cc2)C1


atom  x (Å)   y (Å)   z (Å)
N1    0.503   -2.171  1.078
C2    1.198   -1.042  0.477
N3    0.483   -0.560  -0.666
C4    -0.534  0.386   -0.489
C5    -0.837  1.269   -1.531
C6    -1.853  2.204   -1.396
C7    -2.563  2.251   -0.209
F8    -3.546  3.162   -0.072
C9    -2.290  1.391   0.834
C10   -1.276  0.448   0.691
C11   2.619   -1.373  0.029
O12   3.073   -1.180  -1.067
O13   3.328   -1.916  1.035
H14   1.056   -2.575  1.823
H15   0.347   -2.879  0.372
H16   1.290   -0.272  1.255
H17   1.103   -0.361  -1.437
H18   -0.268  1.226   -2.450
H19   -2.091  2.892   -2.192
H20   -2.870  1.450   1.743
H21   -1.080  -0.259  1.483
H22   4.212   -2.092  0.688

SMILES: N[C@H](Nc1ccc(F)cc1)C(=O)O